# Deprotonation enthalpies, calculated (isolated molecules, 298.15 K, from a machine-learned potential, ±0.4 kcal/mol)

## CC#CCC(=O)CN

| ion formed | atom | deprotonation enthalpy (kcal/mol) |
| --- | --- | --- |
| CC#C[CH-]C(=O)CN | C | 349.7 |
| CC#CCC(=O)[CH-]N | C | 361.9 |
| CC#CCC(=O)C[NH-] | N | 383.0 |

## CC(=O)CBr

| ion formed | atom | deprotonation enthalpy (kcal/mol) |
| --- | --- | --- |
| [CH2-]C(=O)CBr | C | 357.4 |
| CC(=O)[CH-]Br | C | 357.8 |